**Tautomeric equilibria, calculated (gas phase, 298.15 K, machine-learned potential, ±1.9 kJ/mol)**

{"tautomer_a": "CC(=O)OC[N+](=O)[O-]", "tautomer_b": "C=C(O)OC[N+](=O)[O-]", "delta_h_a_to_b_kj_per_mol": 112, "delta_g_a_to_b_kj_per_mol": 116, "b_at_equilibrium": "<1"}
{"tautomer_a": "CC(=O)OC[N+](=O)[O-]", "tautomer_b": "C=C(O)OC=[N+]([O-])O", "delta_h_a_to_b_kj_per_mol": 171, "delta_g_a_to_b_kj_per_mol": 173, "b_at_equilibrium": "<1"}
{"tautomer_a": "CC(=O)OC[N+](=O)[O-]", "tautomer_b": "CC(=O)OC=[N+]([O-])O", "delta_h_a_to_b_kj_per_mol": 70, "delta_g_a_to_b_kj_per_mol": 67, "b_at_equilibrium": "<1"}
{"tautomer_a": "C=CCCC(=N)C(C)C", "tautomer_b": "C=CCC=C(N)C(C)C", "delta_h_a_to_b_kj_per_mol": 6, "delta_g_a_to_b_kj_per_mol": 8, "b_at_equilibrium": 4}
{"tautomer_a": "C=CCCC(=N)C(C)C", "tautomer_b": "C=CCCC(N)=C(C)C", "delta_h_a_to_b_kj_per_mol": 12, "delta_g_a_to_b_kj_per_mol": 10, "b_at_equilibrium": 2}
{"tautomer_a": "O=C1CC(c2ccccc2)CN1[N+](=O)[O-]", "tautomer_b": "O=[N+]([O-])N1CC(c2ccccc2)C=C1O", "delta_h_a_to_b_kj_per_mol": 60, "delta_g_a_to_b_kj_per_mol": 62, "b_at_equilibrium": "<1"}
{"tautomer_a": "O=CCOC(=O)C(O)CO", "tautomer_b": "O=C(OC=CO)C(O)CO", "delta_h_a_to_b_kj_per_mol": 45, "delta_g_a_to_b_kj_per_mol": 39, "b_at_equilibrium": "<1"}
{"tautomer_a": "O=CCOC(=O)C(O)CO", "tautomer_b": "O=CCOC(O)C(O)=CO", "delta_h_a_to_b_kj_per_mol": 90, "delta_g_a_to_b_kj_per_mol": 90, "b_at_equilibrium": "<1"}
{"tautomer_a": "O=CCOC(=O)C(O)CO", "tautomer_b": "O=CCOC(O)C(O)C=O", "delta_h_a_to_b_kj_per_mol": 65, "delta_g_a_to_b_kj_per_mol": 64, "b_at_equilibrium": "<1"}
{"tautomer_a": "O=CCOC(=O)C(O)CO", "tautomer_b": "O=CCOC(O)=C(O)CO", "delta_h_a_to_b_kj_per_mol": 112, "delta_g_a_to_b_kj_per_mol": 108, "b_at_equilibrium": "<1"}
{"tautomer_a": "C=CC(C#CC)OCC=CCC(C)=O", "tautomer_b": "C=CC(C#CC)OCCC=CC(C)=O", "delta_h_a_to_b_kj_per_mol": -15, "delta_g_a_to_b_kj_per_mol": -12, "b_at_equilibrium": ">99"}
{"tautomer_a": "C=CC(C#CC)OCC=CCC(C)=O", "tautomer_b": "C=CC(C#CC)OCCC=CC(=C)O", "delta_h_a_to_b_kj_per_mol": 33, "delta_g_a_to_b_kj_per_mol": 37, "b_at_equilibrium": "<1"}
{"tautomer_a": "C=CC(C#CC)OCC=CCC(C)=O", "tautomer_b": "C=CC(C#CC)OCC=CC=C(C)O", "delta_h_a_to_b_kj_per_mol": 25, "delta_g_a_to_b_kj_per_mol": 25, "b_at_equilibrium": "<1"}
{"tautomer_a": "C=CC(C#CC)OCC=CCC(C)=O", "tautomer_b": "C=CC(C#CC)OCC=CCC(=C)O", "delta_h_a_to_b_kj_per_mol": 44, "delta_g_a_to_b_kj_per_mol": 49, "b_at_equilibrium": "<1"}
{"tautomer_a": "O=CC1CCCC(O)N1", "tautomer_b": "OC=C1CCCC(O)N1", "delta_h_a_to_b_kj_per_mol": 19, "delta_g_a_to_b_kj_per_mol": 20, "b_at_equilibrium": "<1"}